Electron affinities of radicals (computed, isolated molecules, 298.15 K, from a machine-learned potential, ±2 kJ/mol):

radical	anion	electron affinity (kJ/mol)
[O]C(=O)CNC(=O)CC(=O)O	O=C([O-])CNC(=O)CC(=O)O	434.7
O=C(O)C[N]C(=O)CC(=O)O	O=C(O)C[N-]C(=O)CC(=O)O	381.8
O=C(O)[CH]C(=O)NCC(=O)O	O=C(O)[CH-]C(=O)NCC(=O)O	337.0
[O]C(=O)CC(=O)NCC(=O)O	O=C([O-])CC(=O)NCC(=O)O	443.6
[NH]c1ccc2cc(C=O)oc2c1	[NH-]c1ccc2cc(C=O)oc2c1	227.1
[C]#Cc1cc(SC)on1	[C-]#Cc1cc(SC)on1	352.5
[CH2]S(=O)(=O)c1cccc2ccc(C(F)(F)F)cc12	[CH2-]S(=O)(=O)c1cccc2ccc(C(F)(F)F)cc12	259.3
[CH2]C(=O)Oc1cc(C(F)F)no1	[CH2-]C(=O)Oc1cc(C(F)F)no1	273.9
O=C[C]1CC(C(F)(F)F)CO1	O=C[C-]1CC(C(F)(F)F)CO1	144.2